## Bond dissociation enthalpies, computed (isolated molecules, 298.15 K, machine-learned potential, ±0.5 kcal/mol)

### SC(Cl)Cc1ccc(Cl)cc1

| bond | radicals formed | bond dissociation enthalpy (kcal/mol) |
| --- | --- | --- |
| C-S | [SH] (sulfanyl radical) + Cl[CH]Cc1ccc(Cl)cc1 | 71.5 |
| C-C | S[CH]Cl + [CH2]c1ccc(Cl)cc1 | 71.7 |
| C-Cl | S[CH]Cc1ccc(Cl)cc1 + [Cl] (chlorine atom) | 76.8 |
| S-H | [S]C(Cl)Cc1ccc(Cl)cc1 + [H] (hydrogen atom) | 88.2 |
| C-H | SC(Cl)[CH]c1ccc(Cl)cc1 + [H] (hydrogen atom) | 89.7 |
| C-H | S[C](Cl)Cc1ccc(Cl)cc1 + [H] (hydrogen atom) | 92.3 |
| C-Cl | SC(Cl)Cc1cc[c]cc1 + [Cl] (chlorine atom) | 97.0 |
| C-C | [CH2]C(S)Cl + Clc1cc[c]cc1 | 103.8 |
| C-H | SC(Cl)Cc1[c]cc(Cl)cc1 + [H] (hydrogen atom) | 112.8 |
| C-H | SC(Cl)Cc1c[c]c(Cl)cc1 + [H] (hydrogen atom) | 114.5 |

### NCC1CCCO1

| bond | radicals formed | bond dissociation enthalpy (kcal/mol) |
| --- | --- | --- |
| C-C | [CH2]N + [CH]1CCCO1 | 79.5 |
| C-N | [NH2] (amino radical) + [CH2]C1CCCO1 | 88.2 |
| C-H | N[CH]C1CCCO1 + [H] (hydrogen atom) | 92.4 |
| C-H | NC[C]1CCCO1 + [H] (hydrogen atom) | 93.8 |
| C-H | NCC1CC[CH]O1 + [H] (hydrogen atom) | 93.9 |
| C-H | NCC1C[CH]CO1 + [H] (hydrogen atom) | 98.3 |
| C-H | NCC1[CH]CCO1 + [H] (hydrogen atom) | 98.4 |
| N-H | [NH]CC1CCCO1 + [H] (hydrogen atom) | 101.0 |